## Conformers of O=C/C=C/C=C/O (computed, isolated molecules, atoms numbered as in the SMILES, hydrogens last, ±0.1 kcal/mol)

conformer: shape, ΔE (kcal/mol)
1: O1-C2-C3-C4 -180°; C3-C4-C5-C6 180°; C5-C6-O7-H13 0°, 0.00
2: O1-C2-C3-C4 -180°; C3-C4-C5-C6 180°; C5-C6-O7-H13 -180°, 0.94
3: O1-C2-C3-C4 0°; C3-C4-C5-C6 -180°; C5-C6-O7-H13 0°, 1.71
4: O1-C2-C3-C4 0°; C3-C4-C5-C6 -180°; C5-C6-O7-H13 180°, 2.47
5: O1-C2-C3-C4 -179°; C3-C4-C5-C6 -22°; C5-C6-O7-H13 -2°, 3.30